Geometry (computed, isolated molecules, Å, at the energy minimum)

19
C8H8ClNO
N 1.9192 1.9748 -0.0768
H -1.6039 1.2944 1.3413
C 1.4106 0.7630 -0.0247
Cl 2.4205 -0.5096 -0.6447
H -1.2112 -3.4698 -0.3287
C -0.1105 2.7814 0.9035
H 1.5952 3.9623 0.3286
H -1.2525 -1.0577 1.0854
H -1.1144 -3.2105 -2.0934
H 0.3867 -1.6598 0.9055
O -1.0484 -0.6940 -1.7919
H -0.6872 3.6211 1.2605
C 0.1492 0.4279 0.4792
C -0.3491 -0.9805 0.4748
C -0.6150 1.4874 0.9476
C 1.1588 2.9746 0.3842
H 0.3581 -3.2823 -1.0963
C -0.7239 -1.4674 -0.9229
C -0.6822 -2.9554 -1.1313
SMILES: CC(=O)Cc1cccnc1Cl

27
C10H14N2O
C 0.7954 -0.7079 0.5289
C -1.7082 -1.1512 0.8012
C -0.7864 1.8300 -1.6414
H -1.8016 1.8331 -2.0350
H 3.3568 2.1034 0.1977
C -1.9380 -0.0153 1.7621
H -0.0703 -0.3037 -3.0256
H -0.4643 -1.5013 -1.7834
C -0.2968 -1.7238 0.7281
N 1.5552 1.3598 -0.4510
H -0.1159 -2.2345 1.6784
H -1.1983 0.7701 1.6240
H -0.0914 2.1157 -2.4363
H -0.3045 -2.4909 -0.0452
H -2.9397 0.3789 1.6241
H -1.7470 -0.5141 -2.4648
O -2.6131 -1.6666 0.1835
C 2.6595 1.2820 0.3000
C -0.7037 -0.5116 -2.1552
N -0.5172 0.4994 -1.1205
C 0.6567 0.3810 -0.3624
C 1.9596 -0.7660 1.2773
H -0.7070 2.5632 -0.8441
H 3.8337 0.2072 1.7387
C 2.9233 0.2319 1.1593
H -1.8349 -0.3903 2.7823
H 2.0983 -1.5785 1.9793
SMILES: CC(=O)Cc1cccnc1N(C)C